## Isomers (calculated, gas phase, 298.15 K)

### C10H15NO (±0.5 kcal/mol)

isomer                   ΔH relative to the lowest isomer listed (kcal/mol)
C[C@@H](CO)Cc1ccc(N)cc1  0.0
CC[C@@H](CO)c1ccc(N)cc1  0.3
CC[C@@H](CO)Cc1ccncc1    7.4
OCCNCCc1ccccc1           10.6
NCCOCCc1ccccc1           14.3
COCNCCc1ccccc1           18.1
CC#CCN(C=O)CC1CCC1       57.1
C#CCCN(C=O)CC1CCC1       59.0

### C9H10OS (±0.2 kcal/mol)

isomer               ΔH relative to the lowest isomer listed (kcal/mol)
C/C=C/C(=O)Cc1cccs1  0.0
C/C=C\C(=O)Cc1cccs1  2.0

### C10H16O2 (±0.2 kcal/mol)

isomer                 ΔH relative to the lowest isomer listed (kcal/mol)
C=CC/C=C/C(=O)OCC(C)C  0.0
C=CC/C=C\C(=O)OCC(C)C  1.6